Bonds broken and formed, computed (isolated molecules, 298.15 K, bond dissociation enthalpies in kJ/mol, ±2 kJ/mol)

CC(C)c1cnc(C(C)C)cn1 + hydrogen ([H][H]) → CCc1cnc(C(C)C)cn1 + methane (C); broken C-C in CC(C)c1cnc(C(C)C)cn1 321, H-H in hydrogen ([H][H]) 435; formed C-H in CCc1cnc(C(C)C)cn1 364, C-H in methane (C) 438; ΔH 756 - 802 = -46 kJ/mol

NCC1CCC(F)CC1 + chloromethane (CCl) → methylamine (CN) + FC1CCC(CCl)CC1; broken N-C in NCC1CCC(F)CC1 358, C-Cl in chloromethane (CCl) 350; formed N-C in methylamine (CN) 352, C-Cl in FC1CCC(CCl)CC1 357; ΔH 708 - 709 = -1 kJ/mol

C=CCCc1cccc(C2CO2)c1 + chlorine (ClCl) → hydrogen chloride (Cl) + C=CCCc1cccc(C2(Cl)CO2)c1; broken H-C in C=CCCc1cccc(C2CO2)c1 407, Cl-Cl in chlorine (ClCl) 242; formed H-Cl in hydrogen chloride (Cl) 431, C-Cl in C=CCCc1cccc(C2(Cl)CO2)c1 344; ΔH 649 - 775 = -126 kJ/mol